**Electron affinities of radicals (computed, isolated molecules, 298.15 K, from a machine-learned potential, ±0.5 kcal/mol)**

radical,anion,electron affinity (kcal/mol)
Cc1ccc(C[NH])nn1,Cc1ccc(C[NH-])nn1,29.3
CSC1C[C](C=O)OC1=O,CSC1C[C-](C=O)OC1=O,46.1
CS[C]1CC(C=O)OC1=O,CS[C-]1CC(C=O)OC1=O,49.9
[O]C(=O)c1cccc(S(=O)(=O)NC[N+](=O)[O-])c1,O=C([O-])c1cccc(S(=O)(=O)NC[N+](=O)[O-])c1,94.9
O=C(O)c1cccc(S(=O)(=O)[N]C[N+](=O)[O-])c1,O=C(O)c1cccc(S(=O)(=O)[N-]C[N+](=O)[O-])c1,96.2